**Computed tautomeric equilibria (isolated molecules, 298.15 K, ±0.5 kcal/mol)**

| tautomer A | tautomer B | ΔH (A to B) (kcal/mol) | ΔG (A to B) (kcal/mol) | B at equilibrium (%) |
| --- | --- | --- | --- | --- |
| O=C1C=CC=C(C(=O)CBr)C1 | O=C(CBr)c1cccc(O)c1 | -17.9 | -17.0 | >99 |
| O=C1C=CC=C(C(O)=CBr)C1 | O=C(CBr)c1cccc(O)c1 | -23.5 | -22.9 | >99 |
| OC(=CBr)c1cccc(O)c1 | O=C(CBr)c1cccc(O)c1 | -7.7 | -7.7 | >99 |